Effects of one substituent (calculated, gas phase, 298.15 K, machine-learned potential, ±1.9 kJ/mol)

Deprotonation enthalpy:

| substituent | molecule | product | deprotonation enthalpy (kJ/mol) |
| --- | --- | --- | --- |
| cyano | CN(CC#N)[N+](=O)[O-] | CN([CH-]C#N)[N+](=O)[O-] | 1464 |
| methylsulfinyl | CN(CS(C)=O)[N+](=O)[O-] | CN([CH-]S(C)=O)[N+](=O)[O-] | 1495 |
| formyl | CN(CC=O)[N+](=O)[O-] | CN([CH-]C=O)[N+](=O)[O-] | 1431 |
| carboxy | CN(CC(=O)O)[N+](=O)[O-] | CN([CH-]C(=O)O)[N+](=O)[O-] | 1459 |
| carbamoyl | CN(CC(N)=O)[N+](=O)[O-] | CN([CH-]C(N)=O)[N+](=O)[O-] | 1483 |
| methoxycarbonyl | COC(=O)CN(C)[N+](=O)[O-] | COC(=O)[CH-]N(C)[N+](=O)[O-] | 1473 |
| acetyl | CC(=O)CN(C)[N+](=O)[O-] | CC(=O)[CH-]N(C)[N+](=O)[O-] | 1447 |

Proton affinity:

| substituent | molecule | product | proton affinity (kJ/mol) |
| --- | --- | --- | --- |
| cyano | CCCC(O)CC#N | CCCC([OH2+])CC#N | 770 |
| ethynyl | C#CCC(O)CCC | C#CCC([OH2+])CCC | 810 |
| cyclopropyl | CCCC(O)CC1CC1 | CCCC([OH2+])CC1CC1 | 835 |
| phenyl | CCCC(O)Cc1ccccc1 | CCCC([OH2+])Cc1ccccc1 | 836 |
| vinyl | C=CCC(O)CCC | C=CCC([OH2+])CCC | 822 |
| methylthio | CCCC(O)CSC | CCCC([OH2+])CSC | 833 |
| bromo | CCCC(O)CBr | CCCC([OH2+])CBr | 798 |
| ethyl | CCCC(O)CCC | CCCC([OH2+])CCC | 812 |
| mercapto | CCCC(O)CS | CCCC([OH2+])CS | 817 |
| chloro | CCCC(O)CCl | CCCC([OH2+])CCl | 795 |
| isopropyl | CCCC(O)CC(C)C | CCCC([OH2+])CC(C)C | 819 |
| methyl | CCCC(O)CC | CCCC([OH2+])CC | 814 |
| hydroxy | CCCC(O)CO | CCCC([OH2+])CO | 824 |
| formyl | CCCC(O)CC=O | CCCC([OH2+])CC=O | 845 |
| trifluoromethyl | CCCC(O)CC(F)(F)F | CCCC([OH2+])CC(F)(F)F | 788 |
| fluoro | CCCC(O)CF | CCCC([OH2+])CF | 786 |
| hydroxymethyl | CCCC(O)CCO | CCCC([OH2+])CCO | 875 |
| methoxy | CCCC(O)COC | CCCC([OH2+])COC | 833 |
| tert-butyl | CCCC(O)CC(C)(C)C | CCCC([OH2+])CC(C)(C)C | 830 |
| benzyl | CCCC(O)CCc1ccccc1 | CCCC([OH2+])CCc1ccccc1 | 857 |

| substituent | molecule | product | proton affinity (kJ/mol) |
| --- | --- | --- | --- |
| H | COC(=O)OCBr | COC(=O)[OH+]CBr | 713 |
| trifluoromethyl | O=C(OCBr)OCC(F)(F)F | O=C(OCC(F)(F)F)[OH+]CBr | 686 |
| cyano | N#CCOC(=O)OCBr | N#CCOC(=O)[OH+]CBr | 675 |
| methylthio | CSCOC(=O)OCBr | CSCOC(=O)[OH+]CBr | 724 |
| 2-furyl | O=C(OCBr)OCc1ccco1 | O=C(OCc1ccco1)[OH+]CBr | 733 |
| phenoxy | O=C(OCBr)OCOc1ccccc1 | O=C(OCOc1ccccc1)[OH+]CBr | 725 |